Isomers (computed, gas phase, 298.15 K)

C7H9NO3 (±0.2 kcal/mol):

isomer: ΔH relative to the lowest isomer listed (kcal/mol)
CC(=O)/N=C/C=C/OC(C)=O: 0.0
CC(=O)/N=C/C=C\OC(C)=O: 0.7
CC(=O)/N=C\C=C\OC(C)=O: 1.8
CC(=O)/N=C\C=C/OC(C)=O: 2.6

C12H10O2 (±0.6 kcal/mol):

CC(=O)c1ccc(-c2ccccc2)o1: 0.0
COc1ccc2ccccc2c1C=O: 3.5
C#CCc1ccc(O)c(CO)c1C#C: 71.8

C13H13F3O2 (±0.8 kcal/mol):

CC(=O)CCO/C=C/c1ccc(C(F)(F)F)cc1: 0.0
O=C[C@H](/C=C/c1ccc(C(F)(F)F)cc1)CCO: 2.2
COCCC(=O)/C=C/c1ccc(C(F)(F)F)cc1: 5.1
C=CO[C@H](/C=C/c1ccc(C)cc1)OC(F)(F)F: 12.4
C=C[C@H](CO)O/C=C\c1ccc(C(F)(F)F)cc1: 17.1
C=CO[C@H](/C=C\OC(F)(F)F)Cc1ccccc1: 17.7

C18H26N2O2 (±0.3 kcal/mol):

COc1ccccc1/C=N/[C@H]1CCC[C@@](/C=N/O)(C(C)C)C1: 0.0
COc1ccccc1/C=N/[C@H]1CCC[C@](/C=N/O)(C(C)C)C1: 0.1
COc1ccccc1/C=N/[C@H]1CCC[C@](/C=N\O)(C(C)C)C1: 6.5
COc1ccccc1/C=N\[C@H]1CCC[C@](/C=N\O)(C(C)C)C1: 9.2

C9H14NO2P (±0.2 kcal/mol):

C=C/C=C(\NC(C)=O)C(=O)P(C)C: 0.0
C=C/C=C(/NC(C)=O)C(=O)P(C)C: 1.7

C7H13NO2 (±0.2 kcal/mol):

CC[C@H]1C[C@@H](CN)C(=O)O1: 0.0
CC[C@H]1C[C@H](CN)C(=O)O1: 0.6

C11H16N4O5S4 (±0.3 kcal/mol):

CS[C@H]1C[C@H]2[C@](C#N)(CN(C(N)=O)S1)SC[C@@]2(C(=O)O)S(N)(=O)=O: 0.0
CS[C@H]1C[C@H]2[C@@](C(=O)O)(S(N)(=O)=O)CS[C@]2(C#N)CN(C(N)=O)S1: 0.4
CS[C@H]1C[C@H]2[C@@](C#N)(CN(C(N)=O)S1)SC[C@@]2(C(=O)O)S(N)(=O)=O: 4.2
CS[C@H]1C[C@@H]2[C@](C#N)(CN(C(N)=O)S1)SC[C@]2(C(=O)O)S(N)(=O)=O: 4.9

C11H11ClO (±0.2 kcal/mol):

C=C[C@H](O/C=C\Cl)c1ccccc1: 0.0
C=C[C@H](O/C=C/Cl)c1ccccc1: 0.5